## Calculated reaction enthalpies from bond strengths (isolated molecules, 298.15 K, bond dissociation enthalpies in kJ/mol, machine-learned potential, ±2 kJ/mol)

ON=C(Cl)c1ccoc1 + hydrogen, [H][H] → hydrogen chloride, Cl + ON=Cc1ccoc1; broken Cl-C in ON=C(Cl)c1ccoc1 375.9, H-H in hydrogen, [H][H] 435.4; formed Cl-H in hydrogen chloride, Cl 431.1, C-H in ON=Cc1ccoc1 440.4; ΔH 811.3 - 871.5 = -60.2 kJ/mol